Computed reaction enthalpies from bond strengths (gas phase, 298.15 K, bond dissociation enthalpies in kJ/mol, machine-learned potential, ±2 kJ/mol):

CN(C)C(CC#N)CCC#N + methane (C) -> trimethylamine (CN(C)C) + N#CCCCCC#N; broken N-C in CN(C)C(CC#N)CCC#N 332.0, C-H in methane (C) 438.0; formed N-C in trimethylamine (CN(C)C) 329.9, C-H in N#CCCCCC#N 420.5; ΔH 770.0 - 750.4 = 19.6 kJ/mol

O=[N+]([O-])c1ccc(-c2ccc(Cl)cc2)s1 + hydrogen bromide (Br) -> O=[N+]([O-])c1ccc(Br)s1 + chlorobenzene (Clc1ccccc1); broken C-C in O=[N+]([O-])c1ccc(-c2ccc(Cl)cc2)s1 518.6, Br-H in hydrogen bromide (Br) 364.7; formed C-Br in O=[N+]([O-])c1ccc(Br)s1 347.2, C-H in chlorobenzene (Clc1ccccc1) 474.5; ΔH 883.3 - 821.7 = 61.6 kJ/mol

C=CCCN(C)C=CB(O)O + chlorine (ClCl) -> C=CCC(Cl)N(C)C=CB(O)O + hydrogen chloride (Cl); broken C-H in C=CCCN(C)C=CB(O)O 379.8, Cl-Cl in chlorine (ClCl) 242.0; formed C-Cl in C=CCC(Cl)N(C)C=CB(O)O 329.4, H-Cl in hydrogen chloride (Cl) 431.1; ΔH 621.8 - 760.5 = -138.7 kJ/mol